Computed enthalpies of homolysis of CC(=O)Nc1cccc(OCCl)c1 (isolated molecules, 298.15 K, machine-learned potential, ±0.6 kcal/mol)

bond: radicals formed | enthalpy of homolysis (kcal/mol)
C-O: CC(=O)Nc1cccc([O])c1 + [CH2]Cl | 65.9
C-Cl: [CH2]Oc1cccc(NC(C)=O)c1 + [Cl] | 82.6
C-N: C[C]=O + [NH]c1cccc(OCCl)c1 | 83.3
C-C: [CH3] + O=[C]Nc1cccc(OCCl)c1 | 88.2
N-H: CC(=O)[N]c1cccc(OCCl)c1 + [H] | 96.1
C-H: CC(=O)Nc1cccc(O[CH]Cl)c1 + [H] | 97.2
C-H: [CH2]C(=O)Nc1cccc(OCCl)c1 + [H] | 98.4
C-O: CC(=O)Nc1c[c]ccc1 + [O]CCl | 100.4
C-N: CC([NH])=O + ClCOc1c[c]ccc1 | 110.1
C-H: CC(=O)Nc1[c]c(OCCl)ccc1 + [H] | 112.4
C-H: CC(=O)Nc1c[c]cc(OCCl)c1 + [H] | 113.1
C-H: CC(=O)Nc1[c]ccc(OCCl)c1 + [H] | 114.0
C-H: CC(=O)Nc1cc[c]c(OCCl)c1 + [H] | 114.1